**Geometry of C[C@@]1(B(O)O)CNC[C@H]1CSCC(=O)c1nc[nH]n1, C10H17BN4O3S (computed, isolated molecules, Å, at the energy minimum)**

36
C10H17BN4O3S
O -0.20 2.46 3.35
C 3.70 0.87 -4.28
N 3.31 -0.33 -4.76
H -2.75 -1.45 0.36
C -1.86 -1.58 0.98
H 3.47 -0.75 -5.65
H -2.36 2.10 0.88
C 1.97 -0.47 -1.52
H -2.01 -0.08 3.88
O 2.17 0.21 -0.53
H 1.26 -2.35 -2.27
N 2.61 -1.00 -3.82
H -3.19 -1.42 2.52
C -0.93 0.20 -0.62
C 2.62 -0.14 -2.81
C -0.88 -0.41 0.77
H -3.30 0.69 1.33
C 1.01 -1.62 -1.51
H -1.93 0.57 -0.84
H 0.13 -0.78 0.95
C -1.46 -0.48 3.03
S -0.62 -0.97 -1.97
H 1.43 0.91 1.13
H -1.09 2.46 3.69
O 1.25 1.50 1.86
C -1.20 0.56 1.93
C -2.49 1.35 1.65
H 4.27 1.57 -4.86
H -1.40 -2.53 0.69
H 0.99 -2.09 -0.52
H -0.51 -0.86 3.41
H -2.84 1.86 2.55
N 3.28 1.03 -3.05
H -0.24 1.04 -0.70
B -0.01 1.53 2.36
N -2.20 -1.59 2.41

Rotational constants (GHz): 0.679, 0.186, 0.160